Reaction thermochemistry, computed (isolated molecules, 298.15 K, ±0.7 kcal/mol):

reaction: type | reaction enthalpy (kcal/mol) | ΔG (kcal/mol) | log10 K
- O=[N+]([O-])c1ccc(C2COO2)cc1 + nitric acid, O[N+](=O)[O-] = O=[N+]([O-])c1ccc(C2COO2)c([N+](=O)[O-])c1 + water, O: nitration of the aromatic ring with nitric acid | -26.8 | -24.7 | 18.1
- O=[N+]([O-])c1ccc(C2COO2)cc1 + nitric acid, O[N+](=O)[O-] = O=[N+]([O-])c1ccc(C2COO2)cc1[N+](=O)[O-] + water, O: nitration of the aromatic ring with nitric acid | -18.4 | -16.8 | 12.3
- OB(O)C1COO1 + chlorine, ClCl = OB(O)C1(Cl)COO1 + hydrogen chloride, Cl: chlorination of a saturated carbon | -27.6 | -27.1 | 19.9
- OB(O)C1COO1 + chlorine, ClCl = OB(O)C1OOC1Cl + hydrogen chloride, Cl: chlorination of a saturated carbon | -32.5 | -31.9 | 23.4
- OCCC1COO1 + chlorine, ClCl = OCCC1(Cl)COO1 + hydrogen chloride, Cl: chlorination of a saturated carbon | -33.8 | -33.3 | 24.4
- OCCC1COO1 + methane, C = CCC1COO1 + methanol, CO: exchange of groups with methane | 6.2 | 3.5 | -2.5
- c1cc(C2COO2)ccn1 + chlorine, ClCl = Clc1cnccc1C1COO1 + hydrogen chloride, Cl: chlorination of the aromatic ring | -28.9 | -28.4 | 20.8
- c1cc(C2COO2)ccn1 + chlorine, ClCl = ClC1OOC1c1ccncc1 + hydrogen chloride, Cl: chlorination of a saturated carbon | -31.7 | -31.0 | 22.7
- c1ccc(CC2COO2)cc1 + chlorine, ClCl = ClC1OOC1Cc1ccccc1 + hydrogen chloride, Cl: chlorination of a saturated carbon | -32.5 | -31.2 | 22.9
- c1ccc(CC2COO2)cc1 + nitric acid, O[N+](=O)[O-] = O=[N+]([O-])c1ccc(CC2COO2)cc1 + water, O: nitration of the aromatic ring with nitric acid | -30.4 | -28.7 | 21.0
- c1ccc(OC2COO2)cc1 + chlorine, ClCl = ClC1(Oc2ccccc2)COO1 + hydrogen chloride, Cl: chlorination of a saturated carbon | -29.9 | -28.9 | 21.2
- c1ccc(OC2COO2)cc1 + nitric acid, O[N+](=O)[O-] = O=[N+]([O-])c1ccccc1OC1COO1 + water, O: nitration of the aromatic ring with nitric acid | -25.6 | -23.8 | 17.5
- C#CC1COOC1 + methane, C = acetylene, C#C + CC1COOC1: exchange of groups with methane | 5.4 | 5.5 | -4.1
- C#CC1COOC1 + chlorine, ClCl = C#CC1COOC1Cl + hydrogen chloride, Cl: chlorination of a saturated carbon | -30.1 | -29.7 | 21.8
- C1CC(C2COOC2)C1 + chlorine, ClCl = ClC1CCC1C1COOC1 + hydrogen chloride, Cl: chlorination of a saturated carbon | -32.3 | -31.8 | 23.3
- C1CC(C2COOC2)C1 + hydrogen, [H][H] = CCC(C)C1COOC1: opening of the four-membered ring with hydrogen | -34.4 | -26.8 | 19.6